Conformers (calculated, gas phase, atoms numbered as in the SMILES, hydrogens last, machine-learned potential, ±0.1 kcal/mol):

COc1ccc(C(=O)/C=C\[C@H](O)C2CCC2)cc1:

conformer: shape | energy above the lowest (kcal/mol)
1: C1-O2-C3-C4 180°; C5-C6-C7-O8 -168°; C6-C7-C9-C10 -155°; C9-C10-C11-O12 -76°; C10-C11-O12-H27 69°; hydrogen bond O12-H···O8 1.97 Å | 0.00
2: C1-O2-C3-C4 179°; C5-C6-C7-O8 -166°; C6-C7-C9-C10 -154°; C9-C10-C11-O12 -77°; C10-C11-O12-H27 68°; hydrogen bond O12-H···O8 1.99 Å | 0.11
3: C1-O2-C3-C4 -1°; C5-C6-C7-O8 -169°; C6-C7-C9-C10 -155°; C9-C10-C11-O12 -76°; C10-C11-O12-H27 69°; hydrogen bond O12-H···O8 1.99 Å | 0.42
4: C1-O2-C3-C4 180°; C5-C6-C7-O8 -14°; C6-C7-C9-C10 174°; C9-C10-C11-O12 38°; C10-C11-O12-H27 -44°; hydrogen bond O12-H···O8 1.72 Å | 1.67

N#CC[C@@H]1C=C[C@@H](C(F)F)C=C1:

1: C2-C3-C4-C5 -61°; C6-C7-C8-F9 -60° | 0.00
2: C2-C3-C4-C5 62°; C6-C7-C8-F9 -177° | 0.31
3: C2-C3-C4-C5 -60°; C6-C7-C8-F9 67° | 1.04
4: C2-C3-C4-C5 64°; C6-C7-C8-F9 -59° | 1.10

NN[C@H]1COC[C@H](NC(=O)N[C@]23CCC[C@H]2CCC[C@H]3[N+](=O)[O-])C1:

1: H25-N1-N2-C3 -146°; N1-N2-C3-C4 -175°; C6-C7-N8-C9 104°; C7-N8-C9-O10 151°; N8-C9-N11-C12 160° | 0.00
2: H25-N1-N2-C3 -152°; N1-N2-C3-C4 68°; C6-C7-N8-C9 -67°; C7-N8-C9-O10 7°; N8-C9-N11-C12 170° | 3.37
3: H25-N1-N2-C3 85°; N1-N2-C3-C4 171°; C6-C7-N8-C9 -75°; C7-N8-C9-O10 27°; N8-C9-N11-C12 164° | 4.01
4: H25-N1-N2-C3 -161°; N1-N2-C3-C4 -68°; C6-C7-N8-C9 154°; C7-N8-C9-O10 -9°; N8-C9-N11-C12 170° | 4.72
5: H25-N1-N2-C3 -161°; N1-N2-C3-C4 65°; C6-C7-N8-C9 -72°; C7-N8-C9-O10 5°; N8-C9-N11-C12 -21°; hydrogen bond N8-H···O23 2.07 Å | 9.35

NN[C@H]1COC[C@H](NC(=O)N[C@]23CCC[C@@H]2CCC[C@@H]3[N+](=O)[O-])C1:

1: H25-N1-N2-C3 160°; N1-N2-C3-C4 170°; C6-C7-N8-C9 180°; C7-N8-C9-O10 -25°; N8-C9-N11-C12 -149°; N2 on C3 equatorial; N8 on C7 axial; N11 on C12 axial; C13 on C12 equatorial; C15 on C16 equatorial; N21 on C20 equatorial | 0.00
2: H25-N1-N2-C3 150°; N1-N2-C3-C4 -73°; C6-C7-N8-C9 168°; C7-N8-C9-O10 -11°; N8-C9-N11-C12 -156°; N2 on C3 equatorial; N8 on C7 axial; N11 on C12 axial; C13 on C12 equatorial; C15 on C16 equatorial; N21 on C20 equatorial | 0.55
3: H25-N1-N2-C3 30°; N1-N2-C3-C4 -62°; C6-C7-N8-C9 158°; C7-N8-C9-O10 4°; N8-C9-N11-C12 -12°; N2 on C3 equatorial; N8 on C7 axial; N11 on C12 axial; C13 on C12 equatorial; C15 on C16 equatorial; N21 on C20 equatorial; hydrogen bond N8-H···O23 2.15 Å | 1.93
4: H25-N1-N2-C3 90°; N1-N2-C3-C4 66°; C6-C7-N8-C9 171°; C7-N8-C9-O10 155°; N8-C9-N11-C12 -174°; N2 on C3 axial; N8 on C7 equatorial; N11 on C12 axial; C13 on C12 equatorial; C15 on C16 equatorial; N21 on C20 equatorial | 2.79
5: H25-N1-N2-C3 31°; N1-N2-C3-C4 172°; C6-C7-N8-C9 170°; C7-N8-C9-O10 -8°; N8-C9-N11-C12 169°; N2 on C3 equatorial; N8 on C7 axial; N11 on C12 axial; C13 on C12 equatorial; C15 on C16 equatorial; N21 on C20 equatorial | 3.35